**Computed bonds broken and formed (gas phase, 298.15 K, bond dissociation enthalpies in kJ/mol, ±2 kJ/mol)**

CC(=O)C=CCS + F (hydrogen fluoride) -> CF (fluoromethane) + O=CC=CCS; broken C-C in CC(=O)C=CCS 354, F-H in F (hydrogen fluoride) 570; formed C-F in CF (fluoromethane) 461, C-H in O=CC=CCS 379; ΔH 924 - 840 = 84 kJ/mol

CC(=O)CC=CCC=O + O (water) -> O=CO (formic acid) + CC=CCC(C)=O; broken C-C in CC(=O)CC=CCC=O 288, O-H in O (water) 496; formed C-O in O=CO (formic acid) 457, C-H in CC=CCC(C)=O 365; ΔH 784 - 822 = -38 kJ/mol